**Reaction enthalpies from bond strengths (computed, gas phase, 298.15 K, bond dissociation enthalpies in kcal/mol, machine-learned potential, ±0.6 kcal/mol)**

COC(=O)CCCCCC(N)=O + BrBr → NC(=O)CCBr + COC(=O)CCCBr: ΔH -6.8 kcal/mol
  broken: C-C in COC(=O)CCCCCC(N)=O 90.5, Br-Br in BrBr 46.0
  formed: C-Br in NC(=O)CCBr 70.9, C-Br in COC(=O)CCCBr 72.4